**Computed reaction thermochemistry (isolated molecules, 298.15 K, ±0.03 eV)**

reaction: type, heat of reaction (eV), Gibbs energy of reaction (eV)
C#CN1CCCCC1=O + [H][H] → C=CN1CCCCC1=O: hydrogenation of the C#C bond to C=C, -2.204, -1.793
C#CN1CCCCC1=O + ClCl → C#CN1CCCC(Cl)C1=O + Cl: chlorination of a saturated carbon, -1.155, -1.126
OCC(Br)CCl + C → CC(Br)CO + CCl: exchange of groups with methane, 0.139, 0.079
OCC(Br)CCl → OCC=CCl + Br: loss of hydrogen bromide, 0.861, 0.378
N#CC(=O)CCC=O + NO → N#CC(CCC=O)=NO + O: oxime formation, -0.582, -0.503
N#CC(=O)CCC=O + CO → COC(O)(C#N)CCC=O: addition of methanol to the carbonyl group, -0.587, 0.003
CC(=O)Nc1ccoc1 + C → CC + O=CNc1ccoc1: exchange of groups with methane, 0.382, 0.377
CC(=O)Nc1ccoc1 + O[N+](=O)[O-] → CC(=O)Nc1ccoc1[N+](=O)[O-] + O: nitration of the aromatic ring with nitric acid, -1.306, -1.230
Oc1cscc1O + ClCl → Oc1csc(Cl)c1O + Cl: chlorination of the aromatic ring, -1.146, -1.124
Oc1cscc1O + O[N+](=O)[O-] → O=[N+]([O-])c1scc(O)c1O + O: nitration of the aromatic ring with nitric acid, -1.427, -1.332